Snake cut from table salt, Na12Cl12, computed

Root-mean-square spreads of the atoms along three axes (Å): as cut 6.6 × 2.3 × 1.1, relaxed 3.0 × 2.3 × 1.4

Energy released: 18.6 eV, ±2%

As cut (Å):
Na (-0.00, -0.05, 0.03); Na (2.75, 2.75, 0.01); Cl (5.49, 2.77, 0.03); Na (5.50, 2.71, 2.79); Na (5.47, 5.52, 0.01); Na (8.25, 2.76, -0.03); Cl (8.24, 5.51, 0.01); Cl (10.99, -2.74, 0.01); Na (11.01, 0.02, 0.02); Cl (11.00, 2.76, 0.00); Cl (13.72, -5.53, 0.00); Na (13.74, -2.73, 0.02); Cl (13.72, -2.75, 2.78); Cl (13.76, 0.03, 0.01); Na (16.48, -5.52, 0.01); Cl (16.53, -2.73, -0.02); Na (16.51, -2.78, 2.78); Cl (19.29, -5.47, 0.04); Na (19.29, -2.76, -0.02); Cl (19.30, -2.75, 2.79); Cl (19.25, 0.02, 0.00); Cl (22.00, -2.69, -0.03); Na (21.99, -2.74, 2.76); Na (22.00, 0.00, -0.00)

Relaxed (Å):
Na (10.33, -2.95, 1.99); Na (9.56, 0.47, 0.80); Cl (9.42, 2.65, 2.26); Na (12.06, 2.25, 2.44); Na (10.47, 4.05, 0.36); Na (13.94, 2.81, -0.37); Cl (12.85, 4.56, 1.22); Cl (9.01, -1.95, -0.04); Na (13.04, -0.29, -0.14); Cl (11.45, 1.76, -0.67); Cl (11.38, -5.00, 0.83); Na (10.76, -3.48, -1.23); Cl (11.62, -0.65, 2.39); Cl (14.62, 1.24, 2.05); Na (13.92, -4.47, 0.35); Cl (13.19, -2.52, -1.44); Na (14.07, -1.06, 3.23); Cl (16.19, -4.70, -0.98); Na (15.91, -2.10, -1.65); Cl (15.15, -3.22, 2.45); Cl (15.20, 0.73, -1.48); Cl (18.05, -1.46, -0.03); Na (17.34, -3.68, 1.07); Na (16.76, 0.62, 0.60)